# Calculated reaction energies (isolated molecules, 298.15 K, ±3 kJ/mol)

| reaction | type | heat of reaction (kJ/mol) |
| --- | --- | --- |
| CSc1coc(C)n1 + O[N+](=O)[O-] ⇌ CSc1nc(C)oc1[N+](=O)[O-] + O | nitration of the aromatic ring with nitric acid | -106.6 |
| CSc1coc(C)n1 + OO ⇌ Cc1nc(S(C)=O)co1 + O | oxidation of the sulfur atom with hydrogen peroxide | -206.7 |
| C#CN1CCC(C(N)=O)C1 + C ⇌ C#CN1CCC(C)C1 + NC=O | exchange of groups with methane | 35.9 |
| C#CN1CCC(C(N)=O)C1 + ClCl ⇌ C#CN1CC(Cl)C(C(N)=O)C1 + Cl | chlorination of a saturated carbon | -120.6 |
| NCCC(=O)c1cccc(Cl)c1 + C ⇌ Cc1cccc(Cl)c1 + NCCC=O | exchange of groups with methane | 40.5 |
| NCCC(=O)c1cccc(Cl)c1 + NO ⇌ NCCC(=NO)c1cccc(Cl)c1 + O | oxime formation | -38.6 |
| C#Cc1cc(C(F)(F)F)nc(Br)n1 + ClCl ⇌ C#Cc1nc(Br)nc(C(F)(F)F)c1Cl + Cl | chlorination of the aromatic ring | -95.4 |
| C#Cc1cc(C(F)(F)F)nc(Br)n1 + Cl ⇌ C#Cc1cc(C(F)(F)F)nc(Cl)n1 + Br | exchange of bromine for chlorine | 0.7 |